Relaxed molecules: calculated positions (Å); atoms in the order of the SMILES, hydrogens last

## C=C/C=C(/C(=O)Cc1ccccc1)N(C)C

Angles: C1–C2–C3 123°, C2–C3–C4 124°, C3–C4–C5 120°, C3–C4–N14 121°, C5–C4–N14 119°, C4–C5–O6 120°, C4–C5–C7 119°, O6–C5–C7 121°, C5–C7–C8 107°, C7–C8–C9 120°, C7–C8–C13 121°, C9–C8–C13 119°, C8–C9–C10 121°, C9–C10–C11 120°, C10–C11–C12 120°, C11–C12–C13 120°, C8–C13–C12 120°, C4–N14–C15 115°, C4–N14–C16 116°, C15–N14–C16 112°

atom x y z
C1 -2.362 -0.690 -3.577
C2 -1.528 -1.034 -2.587
C3 -1.595 -0.453 -1.261
C4 -0.864 -0.877 -0.208
C5 -1.058 -0.247 1.137
O6 -1.016 -0.931 2.142
C7 -1.189 1.264 1.226
C8 0.202 1.842 1.116
C9 1.022 1.895 2.242
C10 2.327 2.363 2.144
C11 2.829 2.776 0.913
C12 2.019 2.721 -0.215
C13 0.713 2.253 -0.114
N14 -0.003 -1.988 -0.316
C15 -0.672 -3.283 -0.258
C16 1.184 -1.947 0.526
H17 -3.153 0.033 -3.417
H18 -2.275 -1.121 -4.563
H19 -0.743 -1.761 -2.756
H20 -2.303 0.354 -1.117
H21 -1.633 1.501 2.190
H22 -1.819 1.657 0.432
H23 0.635 1.561 3.196
H24 2.951 2.404 3.024
H25 3.844 3.139 0.835
H26 2.402 3.039 -1.175
H27 0.088 2.200 -0.996
H28 -1.034 -3.510 0.751
H29 -1.513 -3.296 -0.947
H30 0.034 -4.057 -0.557
H31 1.911 -2.653 0.126
H32 0.977 -2.202 1.570
H33 1.623 -0.951 0.488

## CC(=N)OCc1ccco1

Angles: C1–C2–N3 128°, C1–C2–O4 110°, N3–C2–O4 122°, C2–O4–C5 116°, O4–C5–C6 112°, C5–C6–C7 133°, C5–C6–O10 116°, C7–C6–O10 110°, C6–C7–C8 106°, C7–C8–C9 106°, C8–C9–O10 111°, C6–O10–C9 107°

atom x y z
C1 -2.382 -1.762 0.840
C2 -1.568 -0.505 0.835
N3 -1.919 0.660 0.471
O4 -0.326 -0.758 1.290
C5 0.584 0.357 1.300
C6 1.220 0.572 -0.019
C7 0.926 1.370 -1.077
C8 1.916 1.099 -2.073
C9 2.733 0.157 -1.541
O10 2.329 -0.179 -0.290
H11 -2.378 -2.200 1.836
H12 -3.405 -1.560 0.534
H13 -1.936 -2.484 0.158
H14 -2.889 0.650 0.178
H15 0.051 1.253 1.605
H16 1.336 0.090 2.037
H17 0.092 2.044 -1.131
H18 2.010 1.545 -3.047
H19 3.607 -0.351 -1.905